## Heats of reaction (computed, isolated molecules, 298.15 K, machine-learned potential, ±0.7 kcal/mol)

| reaction | type | heat of reaction (kcal/mol) |
| --- | --- | --- |
| methylcyclopropane (CC1CC1) + COC(=O)CN=C(C)OC ⇌ COC(=O)CN=C(CC1CC1)OC + methane (C) | reverse of the exchange of groups with methane | -2.0 |
| methanol (CO) + COC(CC1CC1)=NCC(=O)O ⇌ COC(=O)CN=C(CC1CC1)OC + water (O) | reverse of the hydrolysis of the C(=O)-O bond | -5.1 |
| CN=C(CN)OC + methyl acetate (COC(C)=O) ⇌ COC(=O)CN=C(CN)OC + methane (C) | reverse of the exchange of groups with methane | -4.6 |
| COC(=O)CN=C(CN)OCCl + hydrogen chloride (Cl) ⇌ COC(=O)CN=C(CN)OC + chlorine (ClCl) | reverse of the chlorination of a saturated carbon | 29.1 |
| CCN=C(C[Si](C)(C)C)OC + methyl formate (COC=O) ⇌ COC(=O)CN=C(C[Si](C)(C)C)OC + methane (C) | reverse of the exchange of groups with methane | -8.6 |
| CC[Si](C)(C)C + COC=NCC(=O)OC ⇌ COC(=O)CN=C(C[Si](C)(C)C)OC + methane (C) | reverse of the exchange of groups with methane | -12.2 |
| COC(CCl)=NCB(O)O + hydrogen chloride (Cl) ⇌ COC(C)=NCB(O)O + chlorine (ClCl) | reverse of the chlorination of a saturated carbon | 23.9 |
| COC(C)=NC(Cl)B(O)O + hydrogen chloride (Cl) ⇌ COC(C)=NCB(O)O + chlorine (ClCl) | reverse of the chlorination of a saturated carbon | 29.1 |
| COC(C)=NCC(C)(C)CCl + hydrogen chloride (Cl) ⇌ COC(C)=NCC(C)(C)C + chlorine (ClCl) | reverse of the chlorination of a saturated carbon | 29.8 |
| COC(C)NCC(C)(C)C ⇌ COC(C)=NCC(C)(C)C + hydrogen ([H][H]) | reverse of the hydrogenation of the C=N bond | 11.5 |
| CCN=C(C)OC + fluoroform (FC(F)F) ⇌ COC(C)=NCC(F)(F)F + methane (C) | reverse of the exchange of groups with methane | -8.4 |
| ethane (CC) + COC=NCC(F)(F)F ⇌ COC(C)=NCC(F)(F)F + methane (C) | reverse of the exchange of groups with methane | -7.5 |